## Conformers, calculated (gas phase, atoms numbered as in the SMILES, hydrogens last, ±0.4 kJ/mol)

### CC(C)(C)c1cccc(C(=O)NCCl)c1

conformer: shape | relative energy (kJ/mol)
1: C1-C2-C5-C6 179°; C8-C9-C10-O11 21°; C9-C10-N12-C13 172°; C10-N12-C13-Cl14 -86° | 0.0
2: C1-C2-C5-C6 -60°; C8-C9-C10-O11 -154°; C9-C10-N12-C13 -170°; C10-N12-C13-Cl14 94° | 0.3
3: C1-C2-C5-C6 -179°; C8-C9-C10-O11 -26°; C9-C10-N12-C13 171°; C10-N12-C13-Cl14 -95° | 1.1
4: C1-C2-C5-C6 -123°; C8-C9-C10-O11 -26°; C9-C10-N12-C13 171°; C10-N12-C13-Cl14 -93° | 1.3

### CC(C)(C)c1cccc(C(=O)NCF)c1

1: C1-C2-C5-C6 -1°; C8-C9-C10-O11 -158°; C9-C10-N12-C13 174°; C10-N12-C13-F14 -87° | 0.0
2: C1-C2-C5-C6 -59°; C8-C9-C10-O11 157°; C9-C10-N12-C13 -174°; C10-N12-C13-F14 86° | 0.1
3: C1-C2-C5-C6 179°; C8-C9-C10-O11 155°; C9-C10-N12-C13 173°; C10-N12-C13-F14 -94° | 0.9
4: C1-C2-C5-C6 -2°; C8-C9-C10-O11 -38°; C9-C10-N12-C13 -12°; C10-N12-C13-F14 99° | 7.9
5: C1-C2-C5-C6 0°; C8-C9-C10-O11 -138°; C9-C10-N12-C13 10°; C10-N12-C13-F14 -98° | 9.7

### CC(C)CNC(=O)c1cccc(C(C)(C)C)c1

1: C1-C2-C4-N5 62°; C2-C4-N5-C6 78°; C4-N5-C6-O7 4°; N5-C6-C8-C9 -24°; C11-C12-C13-C14 -119° | 0.0
2: C1-C2-C4-N5 176°; C2-C4-N5-C6 -84°; C4-N5-C6-O7 0°; N5-C6-C8-C9 -24°; C11-C12-C13-C14 -179° | 0.6
3: C1-C2-C4-N5 61°; C2-C4-N5-C6 -99°; C4-N5-C6-O7 -3°; N5-C6-C8-C9 27°; C11-C12-C13-C14 -59° | 1.2
4: C1-C2-C4-N5 63°; C2-C4-N5-C6 -102°; C4-N5-C6-O7 0°; N5-C6-C8-C9 -21°; C11-C12-C13-C14 2° | 1.3
5: C1-C2-C4-N5 62°; C2-C4-N5-C6 82°; C4-N5-C6-O7 -1°; N5-C6-C8-C9 -157°; C11-C12-C13-C14 0° | 1.6